# Bonds broken and formed, computed (isolated molecules, 298.15 K, bond dissociation enthalpies in kJ/mol, machine-learned potential, ±2 kJ/mol)

C#Cc1cc([N+](=O)[O-])ccn1 + hydrogen fluoride (F) -> C#Cc1cc(F)ccn1 + O=[NH+][O-]: ΔH 41.4 kJ/mol
  broken: C-N in C#Cc1cc([N+](=O)[O-])ccn1 293.2, F-H in hydrogen fluoride (F) 570.3
  formed: C-F in C#Cc1cc(F)ccn1 527.6, N-H in O=[NH+][O-] 294.5

C#Cc1ccnc(C(F)(F)F)c1 + ammonia (N) -> Nc1ccnc(C(F)(F)F)c1 + acetylene (C#C): ΔH 22.3 kJ/mol
  broken: C-C in C#Cc1ccnc(C(F)(F)F)c1 580.4, N-H in ammonia (N) 448.6
  formed: C-N in Nc1ccnc(C(F)(F)F)c1 449.5, C-H in acetylene (C#C) 557.2

C#Cc1ccnc(OC)c1 + chloromethane (CCl) -> propyne (C#CC) + COc1cc(Cl)ccn1: ΔH -1.3 kJ/mol
  broken: C-C in C#Cc1ccnc(OC)c1 580.2, C-Cl in chloromethane (CCl) 349.7
  formed: C-C in propyne (C#CC) 528.0, C-Cl in COc1cc(Cl)ccn1 403.2

C#Cc1ccnc(S(C)(=O)=O)c1 + methane (C) -> Cc1ccnc(S(C)(=O)=O)c1 + acetylene (C#C): ΔH 23.1 kJ/mol
  broken: C-C in C#Cc1ccnc(S(C)(=O)=O)c1 579.1, C-H in methane (C) 438.0
  formed: C-C in Cc1ccnc(S(C)(=O)=O)c1 436.8, C-H in acetylene (C#C) 557.2